Computed bond dissociation enthalpies of CSCSC (isolated molecules, 298.15 K, ±0.4 kcal/mol):

bond	radicals formed	bond dissociation enthalpy (kcal/mol)
C-H	[CH2]SCSC + [H]	94.4
C-H	CS[CH]SC + [H]	90.6
C-S	[CH3] + CSC[S]	74.2
C-S	C[S] + [CH2]SC	66.4